**Conformers (computed, isolated molecules, atoms numbered as in the SMILES, hydrogens last, ±0.1 kcal/mol)**

CC(=O)CCC(=O)NCCC#N

conformer: shape, energy above the lowest (kcal/mol)
1: C1-C2-C4-C5 175°; C2-C4-C5-C6 -59°; C4-C5-C6-O7 -37°; C5-C6-N8-C9 -168°; C6-N8-C9-C10 81°, 0.00
2: C1-C2-C4-C5 168°; C2-C4-C5-C6 -65°; C4-C5-C6-O7 -31°; C5-C6-N8-C9 178°; C6-N8-C9-C10 -75°, 0.34
3: C1-C2-C4-C5 171°; C2-C4-C5-C6 -61°; C4-C5-C6-O7 -44°; C5-C6-N8-C9 -171°; C6-N8-C9-C10 70°, 0.55
4: C1-C2-C4-C5 -173°; C2-C4-C5-C6 69°; C4-C5-C6-O7 58°; C5-C6-N8-C9 172°; C6-N8-C9-C10 78°, 1.30
5: C1-C2-C4-C5 176°; C2-C4-C5-C6 177°; C4-C5-C6-O7 -18°; C5-C6-N8-C9 174°; C6-N8-C9-C10 -73°, 1.90

CC(=O)CCC(=O)NCCCO

1: C1-C2-C4-C5 -162°; C2-C4-C5-C6 60°; C4-C5-C6-O7 34°; C5-C6-N8-C9 166°; C6-N8-C9-C10 -128°; hydrogen bond O12-H···O3 1.94 Å, 0.00
2: C1-C2-C4-C5 59°; C2-C4-C5-C6 49°; C4-C5-C6-O7 -110°; C5-C6-N8-C9 -166°; C6-N8-C9-C10 87°; hydrogen bond N8-H···O12 2.26 Å; hydrogen bond O12-H···O3 1.93 Å, 0.45
3: C1-C2-C4-C5 142°; C2-C4-C5-C6 -64°; C4-C5-C6-O7 -5°; C5-C6-N8-C9 -177°; C6-N8-C9-C10 -153°; hydrogen bond N8-H···O12 2.09 Å, 2.68
4: C1-C2-C4-C5 -175°; C2-C4-C5-C6 78°; C4-C5-C6-O7 90°; C5-C6-N8-C9 175°; C6-N8-C9-C10 99°; hydrogen bond N8-H···O3 2.18 Å, 4.31
5: C1-C2-C4-C5 -180°; C2-C4-C5-C6 -179°; C4-C5-C6-O7 5°; C5-C6-N8-C9 -178°; C6-N8-C9-C10 77°, 4.84

CC(=O)CCC(=O)NCCF

1: C1-C2-C4-C5 -169°; C2-C4-C5-C6 78°; C4-C5-C6-O7 95°; C5-C6-N8-C9 169°; C6-N8-C9-C10 -72°; hydrogen bond N8-H···O3 2.10 Å, 0.00
2: C1-C2-C4-C5 170°; C2-C4-C5-C6 -62°; C4-C5-C6-O7 -34°; C5-C6-N8-C9 -171°; C6-N8-C9-C10 91°, 0.33
3: C1-C2-C4-C5 -178°; C2-C4-C5-C6 79°; C4-C5-C6-O7 95°; C5-C6-N8-C9 179°; C6-N8-C9-C10 83°; hydrogen bond N8-H···O3 2.15 Å, 0.86
4: C1-C2-C4-C5 -180°; C2-C4-C5-C6 -180°; C4-C5-C6-O7 0°; C5-C6-N8-C9 -174°; C6-N8-C9-C10 80°, 2.05

CC(=O)CCC(=O)NCF

1: C1-C2-C4-C5 173°; C2-C4-C5-C6 -78°; C4-C5-C6-O7 -93°; C5-C6-N8-C9 -169°; C6-N8-C9-F10 85°; hydrogen bond N8-H···O3 2.11 Å, 0.00
2: C1-C2-C4-C5 150°; C2-C4-C5-C6 -67°; C4-C5-C6-O7 -3°; C5-C6-N8-C9 11°; C6-N8-C9-F10 76°, 1.74
3: C1-C2-C4-C5 172°; C2-C4-C5-C6 -68°; C4-C5-C6-O7 -50°; C5-C6-N8-C9 -11°; C6-N8-C9-F10 84°, 1.96
4: C1-C2-C4-C5 -178°; C2-C4-C5-C6 -178°; C4-C5-C6-O7 2°; C5-C6-N8-C9 13°; C6-N8-C9-F10 77°, 3.00